Bonds broken and formed, calculated (isolated molecules, 298.15 K, bond dissociation enthalpies in kJ/mol, machine-learned potential, ±2 kJ/mol)

C=CC1CCN(C(F)(F)F)C(=O)C1 + [H][H] -> C=C + O=C1CCCCN1C(F)(F)F: ΔH -24 kJ/mol
  broken: C-C in C=CC1CCN(C(F)(F)F)C(=O)C1 419, H-H in [H][H] 435
  formed: C-H in C=C 462, C-H in O=C1CCCCN1C(F)(F)F 416